## Conformers (computed, isolated molecules, atoms numbered as in the SMILES, hydrogens last, ±0.004 eV)

### CC[C@@H](C#N)CC#N

| conformer | shape | relative energy (eV) |
| --- | --- | --- |
| 1 | C1-C2-C3-C4 62°; C2-C3-C6-C7 63° | 0.000 |
| 2 | C1-C2-C3-C4 -63°; C2-C3-C6-C7 57° | 0.014 |
| 3 | C1-C2-C3-C4 60°; C2-C3-C6-C7 -57° | 0.041 |
| 4 | C1-C2-C3-C4 60°; C2-C3-C6-C7 173° | 0.054 |
| 5 | C1-C2-C3-C4 177°; C2-C3-C6-C7 -54° | 0.058 |

### CC[C@@H](C#N)CC(F)(F)F

| conformer | shape | relative energy (eV) |
| --- | --- | --- |
| 1 | C1-C2-C3-C4 59°; C2-C3-C6-C7 73°; C3-C6-C7-F8 -69° | 0.000 |
| 2 | C1-C2-C3-C4 -64°; C2-C3-C6-C7 64°; C3-C6-C7-F8 50° | 0.004 |
| 3 | C1-C2-C3-C4 60°; C2-C3-C6-C7 166°; C3-C6-C7-F8 -57° | 0.006 |
| 4 | C1-C2-C3-C4 170°; C2-C3-C6-C7 166°; C3-C6-C7-F8 63° | 0.045 |
| 5 | C1-C2-C3-C4 62°; C2-C3-C6-C7 -54°; C3-C6-C7-F8 -49° | 0.057 |

### CC[C@@H](C#N)CCc1ccccc1

| conformer | shape | relative energy (eV) |
| --- | --- | --- |
| 1 | C1-C2-C3-C4 60°; C2-C3-C6-C7 180°; C3-C6-C7-C8 -58°; C6-C7-C8-C9 103° | 0.000 |
| 2 | C1-C2-C3-C4 -62°; C2-C3-C6-C7 176°; C3-C6-C7-C8 -59°; C6-C7-C8-C9 102° | 0.029 |
| 3 | C1-C2-C3-C4 171°; C2-C3-C6-C7 180°; C3-C6-C7-C8 -59°; C6-C7-C8-C9 104° | 0.037 |
| 4 | C1-C2-C3-C4 60°; C2-C3-C6-C7 177°; C3-C6-C7-C8 -178°; C6-C7-C8-C9 87° | 0.048 |
| 5 | C1-C2-C3-C4 -62°; C2-C3-C6-C7 172°; C3-C6-C7-C8 179°; C6-C7-C8-C9 87° | 0.071 |